Computed vibrations (isolated molecules, harmonic)

C(=N/[C@@]12CCCC[C@@H]1CC2)/[C@H]1OCCC[C@@H]2CCCC[C@H]21, C19H31NO:

Harmonic vibrations (cm^-1): 29, 30, 70, 78, 104, 109, 133, 149, 167, 202, 231, 260, 284, 295, 304, 333, 335, 343, 366, 375, 404, 406, 435, 458, 470, 492, 514, 550, 571, 608, 612, 644, 696, 703, 781, 784, 802, 812, 830, 858, 874, 883, 885, 890, 897, 910, 928, 945, 950, 958, 974, 981, 989, 1002, 1011, 1038, 1050, 1052, 1066, 1075, 1078, 1083, 1096, 1115, 1121, 1124, 1142, 1152, 1166, 1167, 1168, 1180, 1203, 1216, 1220, 1240, 1251, 1265, 1269, 1270, 1278, 1284, 1286, 1308, 1316, 1321, 1328, 1330, 1346, 1350, 1361, 1375, 1377, 1378, 1378, 1381, 1386, 1388, 1392, 1396, 1398, 1404, 1416, 1421, 1438, 1479, 1482, 1482, 1486, 1489, 1491, 1494, 1494, 1500, 1502, 1507, 1511, 1514, 1693, 2990, 2993, 3002, 3006, 3015, 3017, 3017, 3021, 3021, 3022, 3024, 3030, 3030, 3052, 3058, 3060, 3060, 3064, 3065, 3065, 3073, 3074, 3076, 3077, 3078, 3083, 3095, 3100, 3111, 3116, 3130
Zero-point energy: 299.2 kcal/mol
Entropy at 298.15 K (vibrations below 60 cm^-1 counted as 60): 578.2 J/(mol K)
Rotational constants (GHz): 0.556, 0.187, 0.158

C(=N\[C@@]12CCCC[C@@H]1CC2)/[C@@H]1OCCC[C@@H]2CCCC[C@H]21, C19H31NO:

Harmonic vibrations (cm^-1): 17, 34, 43, 73, 100, 108, 138, 169, 183, 190, 221, 253, 261, 290, 299, 313, 327, 349, 360, 369, 389, 408, 428, 456, 472, 486, 505, 524, 541, 570, 612, 614, 660, 720, 779, 785, 812, 820, 858, 859, 862, 879, 881, 903, 906, 933, 939, 944, 950, 963, 972, 981, 994, 1005, 1030, 1043, 1060, 1068, 1076, 1078, 1080, 1085, 1106, 1118, 1123, 1136, 1146, 1157, 1164, 1167, 1182, 1191, 1197, 1217, 1219, 1238, 1248, 1249, 1265, 1266, 1269, 1282, 1290, 1301, 1306, 1307, 1314, 1331, 1333, 1347, 1358, 1368, 1372, 1375, 1377, 1380, 1381, 1385, 1390, 1392, 1395, 1399, 1402, 1404, 1416, 1480, 1482, 1485, 1489, 1490, 1491, 1494, 1496, 1499, 1504, 1506, 1512, 1515, 1722, 2967, 2992, 3002, 3010, 3014, 3014, 3017, 3018, 3021, 3023, 3025, 3030, 3030, 3033, 3036, 3041, 3059, 3060, 3061, 3068, 3070, 3072, 3072, 3073, 3077, 3079, 3079, 3087, 3096, 3116, 3130
Zero-point energy: 298.7 kcal/mol
Entropy at 298.15 K (vibrations below 60 cm^-1 counted as 60): 582.9 J/(mol K)
Rotational constants (GHz): 0.531, 0.176, 0.146

C(=N\[C@@]12CCCC[C@@H]1CC2)/[C@H]1OCCC[C@@H]2CCCC[C@@H]21, C19H31NO:

Harmonic vibrations (cm^-1): 15, 34, 40, 80, 89, 138, 144, 156, 177, 178, 208, 242, 269, 281, 286, 302, 319, 337, 348, 384, 400, 405, 436, 478, 496, 497, 504, 530, 565, 587, 624, 643, 684, 724, 760, 785, 799, 812, 847, 848, 863, 869, 888, 894, 899, 922, 928, 944, 950, 956, 968, 979, 988, 1001, 1016, 1036, 1043, 1069, 1070, 1081, 1089, 1100, 1107, 1114, 1120, 1130, 1147, 1150, 1162, 1168, 1178, 1188, 1212, 1227, 1231, 1236, 1250, 1251, 1262, 1266, 1274, 1278, 1290, 1298, 1300, 1310, 1314, 1334, 1340, 1352, 1354, 1362, 1364, 1369, 1379, 1382, 1385, 1387, 1388, 1391, 1396, 1397, 1407, 1419, 1425, 1477, 1484, 1485, 1486, 1491, 1494, 1497, 1498, 1499, 1507, 1508, 1509, 1524, 1720, 2985, 2997, 3012, 3013, 3018, 3020, 3022, 3023, 3024, 3026, 3029, 3031, 3040, 3040, 3048, 3055, 3060, 3064, 3065, 3066, 3073, 3073, 3074, 3074, 3075, 3079, 3079, 3091, 3096, 3107, 3130
Zero-point energy: 298.9 kcal/mol
Entropy at 298.15 K (vibrations below 60 cm^-1 counted as 60): 583.1 J/(mol K)
Rotational constants (GHz): 0.604, 0.152, 0.133

N#C[C@@H]1CCO[C@@H](NC(=O)c2ccccn2)O1, C11H11N3O3:

Harmonic vibrations (cm^-1): 18, 28, 56, 70, 107, 120, 162, 190, 242, 275, 292, 346, 389, 410, 419, 444, 459, 492, 578, 593, 598, 628, 643, 700, 707, 709, 761, 832, 845, 876, 912, 927, 965, 982, 990, 1015, 1023, 1029, 1037, 1062, 1098, 1112, 1116, 1137, 1163, 1172, 1234, 1256, 1268, 1285, 1304, 1324, 1333, 1376, 1377, 1386, 1417, 1435, 1473, 1475, 1504, 1515, 1565, 1620, 1643, 1760, 2287, 3014, 3049, 3068, 3108, 3126, 3136, 3182, 3197, 3214, 3226, 3597
Zero-point energy: 136.5 kcal/mol
Entropy at 298.15 K (vibrations below 60 cm^-1 counted as 60): 504.5 J/(mol K)
Rotational constants (GHz): 1.277, 0.214, 0.206

CC[C@@]1([C@@H](C)c2nnsn2)CCCS[C@@H]1NC(C)=O, C12H20N4OS2:

Harmonic vibrations (cm^-1): 42, 53, 58, 63, 71, 84, 112, 125, 127, 164, 196, 211, 222, 231, 251, 265, 271, 292, 317, 352, 360, 363, 406, 429, 466, 503, 533, 552, 565, 588, 622, 638, 668, 680, 704, 742, 771, 780, 818, 837, 845, 878, 901, 910, 953, 975, 980, 1008, 1012, 1021, 1050, 1058, 1060, 1098, 1099, 1106, 1121, 1143, 1152, 1186, 1200, 1216, 1239, 1262, 1296, 1303, 1304, 1323, 1331, 1350, 1372, 1384, 1390, 1404, 1408, 1413, 1417, 1423, 1471, 1478, 1483, 1492, 1494, 1497, 1500, 1504, 1510, 1517, 1521, 1558, 1747, 3008, 3028, 3032, 3038, 3046, 3050, 3053, 3070, 3076, 3078, 3082, 3100, 3110, 3113, 3125, 3129, 3137, 3145, 3161, 3560
Zero-point energy: 203.0 kcal/mol
Entropy at 298.15 K (vibrations below 60 cm^-1 counted as 60): 601.4 J/(mol K)
Rotational constants (GHz): 0.433, 0.277, 0.256